Conformers, calculated (gas phase, atoms numbered as in the SMILES, hydrogens last, ±0.1 kcal/mol)

**NCC(=O)C[C@H](O)c1ccc([N+](=O)[O-])cc1**

{"conformer": "1", "shape": "H17-N1-C2-C3 -153°; N1-C2-C3-O4 17°; C2-C3-C5-C6 -162°; C3-C5-C6-O7 -63°; C5-C6-O7-H24 59°; hydrogen bond O7-H···O4 2.03 Å", "energy_above_the_lowest_kcal_per_mol": 0.00}
{"conformer": "2", "shape": "H17-N1-C2-C3 33°; N1-C2-C3-O4 -17°; C2-C3-C5-C6 176°; C3-C5-C6-O7 -60°; C5-C6-O7-H24 66°; hydrogen bond O7-H···O4 2.11 Å", "energy_above_the_lowest_kcal_per_mol": 0.22}
{"conformer": "3", "shape": "H17-N1-C2-C3 80°; N1-C2-C3-O4 -123°; C2-C3-C5-C6 -169°; C3-C5-C6-O7 -61°; C5-C6-O7-H24 60°; hydrogen bond O7-H···O4 2.03 Å", "energy_above_the_lowest_kcal_per_mol": 0.93}
{"conformer": "4", "shape": "H17-N1-C2-C3 -71°; N1-C2-C3-O4 151°; C2-C3-C5-C6 -53°; C3-C5-C6-O7 87°; C5-C6-O7-H24 -35°; hydrogen bond O7-H···N1 1.86 Å", "energy_above_the_lowest_kcal_per_mol": 1.19}
{"conformer": "5", "shape": "H17-N1-C2-C3 -54°; N1-C2-C3-O4 1°; C2-C3-C5-C6 113°; C3-C5-C6-O7 -62°; C5-C6-O7-H24 173°", "energy_above_the_lowest_kcal_per_mol": 1.20}

**NC[C@H](O)CC(=O)CC=O**

{"conformer": "1", "shape": "H11-N1-C2-C3 -63°; N1-C2-C3-O4 64°; C2-C3-O4-H16 -101°; C2-C3-C5-C6 69°; C3-C5-C6-O7 59°; hydrogen bond O4-H···O7 1.94 Å", "energy_above_the_lowest_kcal_per_mol": 0.00}
{"conformer": "2", "shape": "H11-N1-C2-C3 -72°; N1-C2-C3-O4 66°; C2-C3-O4-H16 -101°; C2-C3-C5-C6 70°; C3-C5-C6-O7 61°; hydrogen bond O4-H···O7 1.93 Å", "energy_above_the_lowest_kcal_per_mol": 0.56}
{"conformer": "3", "shape": "H11-N1-C2-C3 -152°; N1-C2-C3-O4 56°; C2-C3-O4-H16 -40°; C2-C3-C5-C6 -65°; C3-C5-C6-O7 -22°; hydrogen bond O4-H···N1 2.20 Å", "energy_above_the_lowest_kcal_per_mol": 0.92}
{"conformer": "4", "shape": "H11-N1-C2-C3 -81°; N1-C2-C3-O4 -52°; C2-C3-O4-H16 37°; C2-C3-C5-C6 67°; C3-C5-C6-O7 -83°; hydrogen bond O4-H···N1 2.12 Å", "energy_above_the_lowest_kcal_per_mol": 1.34}
{"conformer": "5", "shape": "H11-N1-C2-C3 -63°; N1-C2-C3-O4 62°; C2-C3-O4-H16 176°; C2-C3-C5-C6 178°; C3-C5-C6-O7 -5°; hydrogen bond O4-H···O7 2.08 Å", "energy_above_the_lowest_kcal_per_mol": 1.80}

**NC[C@H](O)CC(=O)COc1ccccc1**

{"conformer": "1", "shape": "H16-N1-C2-C3 175°; N1-C2-C3-O4 -64°; C2-C3-O4-H21 171°; C2-C3-C5-C6 178°; C3-C5-C6-O7 -2°; hydrogen bond O4-H···O7 2.13 Å", "energy_above_the_lowest_kcal_per_mol": 0.00}
{"conformer": "2", "shape": "H16-N1-C2-C3 -158°; N1-C2-C3-O4 60°; C2-C3-O4-H21 -43°; C2-C3-C5-C6 -52°; C3-C5-C6-O7 101°; hydrogen bond O4-H···N1 2.28 Å", "energy_above_the_lowest_kcal_per_mol": 0.96}
{"conformer": "3", "shape": "H16-N1-C2-C3 -179°; N1-C2-C3-O4 173°; C2-C3-O4-H21 -72°; C2-C3-C5-C6 54°; C3-C5-C6-O7 39°; hydrogen bond O4-H···O7 2.10 Å", "energy_above_the_lowest_kcal_per_mol": 1.77}
{"conformer": "4", "shape": "H16-N1-C2-C3 78°; N1-C2-C3-O4 57°; C2-C3-O4-H21 63°; C2-C3-C5-C6 -71°; C3-C5-C6-O7 -19°", "energy_above_the_lowest_kcal_per_mol": 1.93}
{"conformer": "5", "shape": "H16-N1-C2-C3 -81°; N1-C2-C3-O4 -56°; C2-C3-O4-H21 40°; C2-C3-C5-C6 -74°; C3-C5-C6-O7 4°; hydrogen bond O4-H···N1 2.18 Å", "energy_above_the_lowest_kcal_per_mol": 2.24}

**NC[C@H](O)CC(=O)Cc1ccc(C(F)(F)F)cc1**

{"conformer": "1", "shape": "H19-N1-C2-C3 160°; N1-C2-C3-O4 -53°; C2-C3-O4-H24 40°; C2-C3-C5-C6 -177°; C3-C5-C6-O7 83°; hydrogen bond O4-H···N1 2.16 Å", "energy_above_the_lowest_kcal_per_mol": 0.00}
{"conformer": "2", "shape": "H19-N1-C2-C3 161°; N1-C2-C3-O4 -53°; C2-C3-O4-H24 37°; C2-C3-C5-C6 66°; C3-C5-C6-O7 -85°; hydrogen bond O4-H···N1 2.13 Å", "energy_above_the_lowest_kcal_per_mol": 0.09}
{"conformer": "3", "shape": "H19-N1-C2-C3 -66°; N1-C2-C3-O4 70°; C2-C3-O4-H24 -100°; C2-C3-C5-C6 71°; C3-C5-C6-O7 55°; hydrogen bond O4-H···O7 1.89 Å", "energy_above_the_lowest_kcal_per_mol": 0.43}
{"conformer": "4", "shape": "H19-N1-C2-C3 -61°; N1-C2-C3-O4 61°; C2-C3-O4-H24 178°; C2-C3-C5-C6 178°; C3-C5-C6-O7 -8°; hydrogen bond O4-H···O7 2.04 Å", "energy_above_the_lowest_kcal_per_mol": 0.75}
{"conformer": "5", "shape": "H19-N1-C2-C3 83°; N1-C2-C3-O4 52°; C2-C3-O4-H24 -36°; C2-C3-C5-C6 -171°; C3-C5-C6-O7 98°; hydrogen bond O4-H···N1 2.13 Å", "energy_above_the_lowest_kcal_per_mol": 1.14}

**NC[C@H](O)CC(=O)Cc1ccc(Cl)cc1**

{"conformer": "1", "shape": "H16-N1-C2-C3 -81°; N1-C2-C3-O4 -53°; C2-C3-O4-H21 38°; C2-C3-C5-C6 -174°; C3-C5-C6-O7 91°; hydrogen bond O4-H···N1 2.14 Å", "energy_above_the_lowest_kcal_per_mol": 0.00}
{"conformer": "2", "shape": "H16-N1-C2-C3 91°; N1-C2-C3-O4 43°; C2-C3-O4-H21 -28°; C2-C3-C5-C6 60°; C3-C5-C6-O7 -89°; hydrogen bond N1-H···O7 2.27 Å; hydrogen bond O4-H···N1 2.03 Å", "energy_above_the_lowest_kcal_per_mol": 0.36}
{"conformer": "3", "shape": "H16-N1-C2-C3 73°; N1-C2-C3-O4 -174°; C2-C3-O4-H21 177°; C2-C3-C5-C6 -177°; C3-C5-C6-O7 -12°; hydrogen bond O4-H···O7 2.09 Å", "energy_above_the_lowest_kcal_per_mol": 0.60}
{"conformer": "4", "shape": "H16-N1-C2-C3 160°; N1-C2-C3-O4 -53°; C2-C3-O4-H21 38°; C2-C3-C5-C6 66°; C3-C5-C6-O7 -82°; hydrogen bond O4-H···N1 2.12 Å", "energy_above_the_lowest_kcal_per_mol": 0.63}
{"conformer": "5", "shape": "H16-N1-C2-C3 -61°; N1-C2-C3-O4 62°; C2-C3-O4-H21 178°; C2-C3-C5-C6 178°; C3-C5-C6-O7 -8°; hydrogen bond O4-H···O7 2.04 Å", "energy_above_the_lowest_kcal_per_mol": 0.76}

**NCCC(=O)C[C@H](O)C1CC1**

{"conformer": "1", "shape": "H12-N1-C2-C3 73°; N1-C2-C3-C4 -67°; C2-C3-C4-O5 0°; C3-C4-C6-C7 -147°; C4-C6-C7-O8 -168°", "energy_above_the_lowest_kcal_per_mol": 0.00}
{"conformer": "2", "shape": "H12-N1-C2-C3 69°; N1-C2-C3-C4 177°; C2-C3-C4-O5 4°; C3-C4-C6-C7 -169°; C4-C6-C7-O8 -62°; hydrogen bond O8-H···O5 2.06 Å", "energy_above_the_lowest_kcal_per_mol": 0.07}
{"conformer": "3", "shape": "H12-N1-C2-C3 58°; N1-C2-C3-C4 179°; C2-C3-C4-O5 -89°; C3-C4-C6-C7 -169°; C4-C6-C7-O8 -62°; hydrogen bond O8-H···O5 2.08 Å", "energy_above_the_lowest_kcal_per_mol": 0.89}
{"conformer": "4", "shape": "H12-N1-C2-C3 -59°; N1-C2-C3-C4 -67°; C2-C3-C4-O5 2°; C3-C4-C6-C7 -154°; C4-C6-C7-O8 -165°", "energy_above_the_lowest_kcal_per_mol": 0.91}
{"conformer": "5", "shape": "H12-N1-C2-C3 -168°; N1-C2-C3-C4 -61°; C2-C3-C4-O5 -72°; C3-C4-C6-C7 -159°; C4-C6-C7-O8 -161°", "energy_above_the_lowest_kcal_per_mol": 1.46}